Calculated torsional energies (isolated molecules, the rest relaxed at each angle, atoms numbered as in the SMILES, hydrogens last, from a machine-learned potential, ±0.004 eV)

COc1ccc(-c2ccc[nH]2)cc1:

C1-O2-C3-C4 angle (degrees),relative energy (eV)
0,0.000
30,0.043
60,0.111
90,0.128
120,0.119
150,0.050
180,0.001
210,0.050
240,0.119
270,0.128
300,0.111
330,0.043

O=C1C[C@@H]1OC(F)(F)F:

C3-C4-O5-C6 angle (degrees),relative energy (eV)
0,0.133
30,0.108
60,0.032
90,0.000
120,0.051
150,0.080
180,0.038
210,0.004
240,0.036
270,0.069
300,0.120
330,0.126

C[Si](C)(C)/C=C/C[SiH3]:

C5-C6-C7-Si8 angle (degrees),relative energy (eV)
0,0.066
30,0.080
60,0.057
90,0.006
120,0.011
150,0.082
180,0.150
210,0.082
240,0.011
270,0.006
300,0.057
330,0.080

C=C=CCCF:

C3-C4-C5-F6 angle (degrees),relative energy (eV)
0,0.225
30,0.106
60,0.000
90,0.070
120,0.144
150,0.062
180,0.010
210,0.062
240,0.144
270,0.070
300,0.000
330,0.106

O=C[C@@H]1CCN1:

O1-C2-C3-C4 angle (degrees),relative energy (eV)
0,0.120
30,0.164
60,0.118
90,0.013
120,0.021
150,0.140
180,0.186
210,0.126
240,0.106
270,0.129
300,0.140
330,0.117